# Computed enthalpies of isomers (gas phase, 298.15 K)

## C11H19FOS2 (±0.2 kcal/mol)

isomer,relative enthalpy (kcal/mol)
CS[C@H]1C[C@H](F)CC[C@](C=O)([C@H](C)S)C1,0.0
CS[C@H]1C[C@H](F)CC[C@@](C=O)([C@H](C)S)C1,1.1
CS[C@H]1C[C@H](F)CC[C@](C=O)([C@@H](C)S)C1,1.7
CS[C@H]1C[C@@H](F)CC[C@](C=O)([C@@H](C)S)C1,2.5

## C9H7N3O5 (±0.7 kcal/mol)

isomer,relative enthalpy (kcal/mol)
O=C1N[C@H]([N+](=O)[O-])[C@H]1c1ccc([N+](=O)[O-])cc1,0.0
O=C(C[N+](=O)[O-])/N=C/c1ccc([N+](=O)[O-])cc1,4.3
N#C[C@](O)(C[N+](=O)[O-])c1ccc([N+](=O)[O-])cc1,6.3
O=C(Cc1ccc([N+](=O)[O-])cc1)/N=C\[N+](=O)[O-],8.7

## C2H3N5OS (±0.4 kcal/mol)

isomer,relative enthalpy (kcal/mol)
O/N=C(\S)c1nn[nH]n1,0.0
O/N=C\Sc1nn[nH]n1,6.7
O/N=C/n1nnnc1S,10.1